# Vibrations, computed (gas phase, harmonic)

## C=C[C@@H]1[C@@H](N)NC[C@H]1C(C)=O, C8H14N2O

Harmonic vibrations (cm^-1): 45, 63, 92, 141, 158, 175, 243, 257, 295, 314, 340, 385, 422, 503, 581, 604, 640, 677, 748, 857, 867, 874, 922, 934, 950, 958, 992, 1000, 1031, 1042, 1057, 1065, 1115, 1139, 1179, 1200, 1229, 1234, 1263, 1274, 1298, 1306, 1322, 1366, 1389, 1406, 1425, 1454, 1464, 1472, 1484, 1535, 1669, 1687, 1765, 3024, 3038, 3053, 3074, 3077, 3099, 3106, 3139, 3156, 3164, 3234, 3480, 3535, 3576
Zero-point energy: 572.2 kJ/mol
Entropy at 298.15 K (vibrations below 60 cm^-1 counted as 60): 440.7 J/(mol K)
Rotational constants (GHz): 1.237, 1.067, 0.745

## C=C[C@H]1[C@@H](C(C)=O)CN[C@@H]1N, C8H14N2O

Harmonic vibrations (cm^-1): 22, 64, 80, 137, 156, 180, 243, 266, 286, 307, 330, 391, 428, 530, 547, 593, 608, 644, 721, 774, 856, 884, 924, 943, 954, 975, 996, 1034, 1038, 1045, 1073, 1095, 1135, 1175, 1182, 1189, 1201, 1263, 1270, 1293, 1314, 1326, 1333, 1377, 1394, 1404, 1418, 1447, 1467, 1472, 1485, 1530, 1642, 1688, 1768, 2954, 3022, 3040, 3052, 3077, 3101, 3112, 3139, 3146, 3163, 3235, 3491, 3539, 3587
Zero-point energy: 571.5 kJ/mol
Entropy at 298.15 K (vibrations below 60 cm^-1 counted as 60): 442.8 J/(mol K)
Rotational constants (GHz): 1.439, 0.983, 0.676

## C=C[C@@H]1[C@@H](NN)[C@@]1(C)CN, C7H15N3

Harmonic vibrations (cm^-1): 65, 79, 104, 131, 164, 184, 218, 235, 254, 284, 311, 322, 378, 399, 468, 502, 560, 691, 758, 842, 850, 872, 917, 923, 944, 976, 991, 1010, 1038, 1051, 1076, 1098, 1101, 1161, 1180, 1200, 1209, 1263, 1292, 1314, 1324, 1358, 1367, 1416, 1428, 1451, 1487, 1496, 1498, 1502, 1520, 1659, 1684, 1686, 3027, 3036, 3054, 3073, 3109, 3125, 3141, 3145, 3161, 3239, 3429, 3506, 3521, 3558, 3590
Zero-point energy: 586.2 kJ/mol
Entropy at 298.15 K (vibrations below 60 cm^-1 counted as 60): 444.7 J/(mol K)
Rotational constants (GHz): 1.448, 1.068, 0.722